# Enthalpies of isomers of C8H14F2S, computed (gas phase, 298.15 K, ±0.5 kcal/mol)

isomer                     ΔH relative to the lowest isomer listed (kcal/mol)
CC1(C)CCC[C@@H](C(F)F)S1   0.0
CS[C@H]1CC[C@H](C(F)F)CC1  0.9